**Conformers, calculated (gas phase, atoms numbered as in the SMILES, hydrogens last, ±0.004 eV)**

NN[C@@]1(C=O)C[C@@H]2c3[nH]ncc3[C@H](C(=O)c3ccccc3)[C@@H]21

| conformer | shape | energy above the lowest (eV) |
| --- | --- | --- |
| 1 | H23-N1-N2-C3 157°; N1-N2-C3-C4 68°; N2-C3-C4-O5 9°; C12-C13-C14-O15 -19°; C13-C14-C16-C17 -177° | 0.000 |
| 2 | H23-N1-N2-C3 -91°; N1-N2-C3-C4 164°; N2-C3-C4-O5 -36°; C12-C13-C14-O15 -138°; C13-C14-C16-C17 28° | 0.035 |
| 3 | H23-N1-N2-C3 41°; N1-N2-C3-C4 -59°; N2-C3-C4-O5 -3°; C12-C13-C14-O15 8°; C13-C14-C16-C17 -24°; hydrogen bond N1-H···O5 2.26 Å | 0.042 |
| 4 | H23-N1-N2-C3 156°; N1-N2-C3-C4 -62°; N2-C3-C4-O5 141°; C12-C13-C14-O15 4°; C13-C14-C16-C17 -18° | 0.162 |

NN[C@@]1(C=O)C[C@H]2c3[nH]ncc3[C@@H](C(=O)c3ccccc3)[C@@H]21

| conformer | shape | energy above the lowest (eV) |
| --- | --- | --- |
| 1 | H23-N1-N2-C3 -162°; N1-N2-C3-C4 62°; N2-C3-C4-O5 -150°; C12-C13-C14-O15 114°; C13-C14-C16-C17 171°; hydrogen bond N1-H···O15 2.27 Å | 0.000 |
| 2 | H23-N1-N2-C3 38°; N1-N2-C3-C4 76°; N2-C3-C4-O5 -141°; C12-C13-C14-O15 116°; C13-C14-C16-C17 -13°; hydrogen bond N1-H···O15 2.19 Å | 0.061 |
| 3 | H23-N1-N2-C3 -85°; N1-N2-C3-C4 164°; N2-C3-C4-O5 -20°; C12-C13-C14-O15 112°; C13-C14-C16-C17 -7° | 0.098 |
| 4 | H23-N1-N2-C3 80°; N1-N2-C3-C4 55°; N2-C3-C4-O5 -143°; C12-C13-C14-O15 7°; C13-C14-C16-C17 -165° | 0.104 |
| 5 | H23-N1-N2-C3 -87°; N1-N2-C3-C4 72°; N2-C3-C4-O5 -136°; C12-C13-C14-O15 9°; C13-C14-C16-C17 14° | 0.135 |

NCC1=C[C@@H]1[N+](=O)[O-]

| conformer | shape | energy above the lowest (eV) |
| --- | --- | --- |
| 1 | H9-N1-C2-C3 66°; N1-C2-C3-C4 122°; C4-C5-N6-O7 -29° | 0.000 |
| 2 | H9-N1-C2-C3 -178°; N1-C2-C3-C4 -2°; C4-C5-N6-O7 148° | 0.025 |
| 3 | H9-N1-C2-C3 -61°; N1-C2-C3-C4 138°; C4-C5-N6-O7 -37° | 0.027 |
| 4 | H9-N1-C2-C3 -61°; N1-C2-C3-C4 -133°; C4-C5-N6-O7 151° | 0.029 |
| 5 | H9-N1-C2-C3 -58°; N1-C2-C3-C4 -1°; C4-C5-N6-O7 60° | 0.202 |

COc1ccc(C[C@@H](CO)CCl)cc1

| conformer | shape | energy above the lowest (eV) |
| --- | --- | --- |
| 1 | C1-O2-C3-C4 2°; C5-C6-C7-C8 104°; C6-C7-C8-C9 176°; C7-C8-C9-O10 -175°; C8-C9-O10-H25 -171° | 0.000 |
| 2 | C1-O2-C3-C4 -1°; C5-C6-C7-C8 78°; C6-C7-C8-C9 59°; C7-C8-C9-O10 59°; C8-C9-O10-H25 170° | 0.022 |
| 3 | C1-O2-C3-C4 179°; C5-C6-C7-C8 95°; C6-C7-C8-C9 -59°; C7-C8-C9-O10 80°; C8-C9-O10-H25 -66° | 0.030 |
| 4 | C1-O2-C3-C4 1°; C5-C6-C7-C8 109°; C6-C7-C8-C9 171°; C7-C8-C9-O10 60°; C8-C9-O10-H25 170° | 0.043 |

O/C(=C/Cl)Cc1ccccc1

| conformer | shape | energy above the lowest (eV) |
| --- | --- | --- |
| 1 | H12-O1-C2-C3 157°; O1-C2-C5-C6 51°; C2-C5-C6-C7 -105° | 0.000 |
| 2 | H12-O1-C2-C3 5°; O1-C2-C5-C6 75°; C2-C5-C6-C7 -88° | 0.023 |

O=S(=O)(N/C(=N\O)c1c(NO)ccc2nocc12)c1ncncn1

| conformer | shape | energy above the lowest (eV) |
| --- | --- | --- |
| 1 | O1-S2-N4-C5 66°; S2-N4-C5-N6 146°; C5-N6-O7-H26 177°; N4-C5-C8-C9 118°; C8-C9-N10-O11 174° | 0.000 |
| 2 | O1-S2-N4-C5 2°; S2-N4-C5-N6 -142°; C5-N6-O7-H26 -176°; N4-C5-C8-C9 43°; C8-C9-N10-O11 50°; hydrogen bond O11-H···N20 2.11 Å | 0.005 |
| 3 | O1-S2-N4-C5 68°; S2-N4-C5-N6 160°; C5-N6-O7-H26 179°; N4-C5-C8-C9 -68°; C8-C9-N10-O11 175°; hydrogen bond N10-H···O1 2.05 Å | 0.040 |
| 4 | O1-S2-N4-C5 -176°; S2-N4-C5-N6 148°; C5-N6-O7-H26 173°; N4-C5-C8-C9 122°; C8-C9-N10-O11 -31° | 0.043 |
| 5 | O1-S2-N4-C5 -144°; S2-N4-C5-N6 134°; C5-N6-O7-H26 177°; N4-C5-C8-C9 128°; C8-C9-N10-O11 159°; hydrogen bond N10-H···N6 2.28 Å | 0.047 |